**Heats of reaction (computed, gas phase, 298.15 K, machine-learned potential, ±0.5 kcal/mol)**

| reaction | ΔH (kcal/mol) | ΔG (kcal/mol) |
| --- | --- | --- |
| CC#CC1=NOCC1 + chlorine (ClCl) = CC#CC1=NOC(Cl)C1 + hydrogen chloride (Cl) | -32.3 | -31.6 |
| CC#CC1=NOCC1 + hydrogen ([H][H]) = CC#CC1CCON1 | -10.0 | -1.2 |
| CC#CC1=NOCC1 + hydrogen ([H][H]) = CC=CC1=NOCC1 | -43.2 | -33.3 |
| CC#CC1=NOCC1 + methane (C) = propyne (C#CC) + CC1=NOCC1 | 4.2 | 4.0 |